# Calculated tautomeric equilibria (isolated molecules, 298.15 K, ±2 kJ/mol)

{"tautomer_a": "O=CN1CCC([N+](=O)[O-])CC1", "tautomer_b": "O=CN1CCC(=[N+]([O-])O)CC1", "delta_h_a_to_b_kj_per_mol": 47.6, "delta_g_a_to_b_kj_per_mol": 46.5}
{"tautomer_a": "CN(C)C(COc1ccccc1)=NO", "tautomer_b": "CN(C)C(COc1ccccc1)N=O", "delta_h_a_to_b_kj_per_mol": 90.6, "delta_g_a_to_b_kj_per_mol": 86.0}